Heats of reaction (computed, gas phase, 298.15 K, from a machine-learned potential, ±3 kJ/mol):

reaction	type	heat of reaction (kJ/mol)	ΔG (kJ/mol)
C=CC(N)c1cc[nH]c1 + O = CC(O)C(N)c1cc[nH]c1	addition of water to the C=C bond	-68	-19
C=CC(N)c1cc[nH]c1 + ClCl = C=CC(N)(Cl)c1cc[nH]c1 + Cl	chlorination of a saturated carbon	-149	-144
C=CC(N)c1cc[nH]c1 + Cl = NC(CCCl)c1cc[nH]c1	addition of hydrogen chloride to the C=C bond	-70	-23
C=CC(N)c1cc[nH]c1 + O[N+](=O)[O-] = C=CC(N)c1c[nH]c([N+](=O)[O-])c1 + O	nitration of the aromatic ring with nitric acid	-132	-125
C=CC(N)c1cc[nH]c1 + C=CC=C = NC(c1cc[nH]c1)C1CC=CCC1	Diels-Alder reaction with 1,3-butadiene	-169	-105
C=CC(N)c1cc[nH]c1 + C = C=CCN + Cc1cc[nH]c1	exchange of groups with methane	20	11
C=CC(N)c1cc[nH]c1 + ClCl = C=CC(N)c1cc[nH]c1Cl + Cl	chlorination of the aromatic ring	-117	-114
C=CC(N)c1cc[nH]c1 + O = NC(CCO)c1cc[nH]c1	addition of water to the C=C bond	-51	0
C=CC(NC(=O)C(O)(F)NO)c1ncn[nH]1 + Cl = O=C(NC(CCCl)c1ncn[nH]1)C(O)(F)NO	addition of hydrogen chloride to the C=C bond	-66	-20
C=CC(NC(=O)C(O)(F)NO)c1ncn[nH]1 + O = CC(O)C(NC(=O)C(O)(F)NO)c1ncn[nH]1	addition of water to the C=C bond	-75	-26
C=CC(NC(=O)C(O)(F)NO)c1ncn[nH]1 + Br = O=C(NC(CCBr)c1ncn[nH]1)C(O)(F)NO	addition of hydrogen bromide to the C=C bond	-65	-23
C=CC(NC(=O)C(O)(F)NO)c1ncn[nH]1 + ClCl = C=CC(NC(=O)C(O)(F)NO)c1nc(Cl)n[nH]1 + Cl	chlorination of the aromatic ring	-110	-107
C=CC(NC(=O)C(O)(F)NO)c1ncn[nH]1 + Cl = CC(Cl)C(NC(=O)C(O)(F)NO)c1ncn[nH]1	addition of hydrogen chloride to the C=C bond	-79	-32
C=CC(NC(=O)C(O)(F)NO)c1ncn[nH]1 + ClCl = C=CC(Cl)(NC(=O)C(O)(F)NO)c1ncn[nH]1 + Cl	chlorination of a saturated carbon	-105	-102
C=CC(NC(=O)C(O)(F)NO)c1ncn[nH]1 + BrBr = O=C(NC(c1ncn[nH]1)C(Br)CBr)C(O)(F)NO	addition of bromine to the C=C bond	-111	-62
C=CC(NC(=O)C(O)(F)NO)c1ncn[nH]1 + Br = CC(Br)C(NC(=O)C(O)(F)NO)c1ncn[nH]1	addition of hydrogen bromide to the C=C bond	-75	-30
C=CC(O)C1(B(O)O)CCC1 + Cl = OB(O)C1(C(O)CCCl)CCC1	addition of hydrogen chloride to the C=C bond	-55	-10
C=CC(O)C1(B(O)O)CCC1 + [H][H] = C=CC(O)C(C)(CC)B(O)O	opening of the four-membered ring with hydrogen	-131	-99
C=CC(O)C1(B(O)O)CCC1 = C=CC(=O)C1(B(O)O)CCC1 + [H][H]	loss of hydrogen from the alcohol	68	31
C=CC(O)C1(B(O)O)CCC1 + C=CC=C = OB(O)C1(C(O)C2CC=CCC2)CCC1	Diels-Alder reaction with 1,3-butadiene	-149	-86
C=CC(O)C1(B(O)O)CCC1 + Br = CC(Br)C(O)C1(B(O)O)CCC1	addition of hydrogen bromide to the C=C bond	-64	-16
C=CC(O)C1(B(O)O)CCC1 + ClCl = C=CC(O)C1(B(O)O)CCC1Cl + Cl	chlorination of a saturated carbon	-115	-112
C=CC(O)C1(B(O)O)CCC1 + [H][H] = CCC(O)C1(B(O)O)CCC1	hydrogenation of the C=C bond	-117	-80
C=CC(O)C1(B(O)O)CCC1 + O = OCCC(O)C1(B(O)O)CCC1	addition of water to the C=C bond	-18	30
C=CC(O)c1nncs1 + Cl = CC(Cl)C(O)c1nncs1	addition of hydrogen chloride to the C=C bond	-79	-33
C=CC(O)c1nncs1 + O = CC(O)C(O)c1nncs1	addition of water to the C=C bond	-69	-19
C=CC(O)c1nncs1 + Cl = OC(CCCl)c1nncs1	addition of hydrogen chloride to the C=C bond	-69	-24
C=CC(O)c1nncs1 = C=CC(=O)c1nncs1 + [H][H]	loss of hydrogen from the alcohol	54	18
C=CC(O)c1nncs1 + O = OCCC(O)c1nncs1	addition of water to the C=C bond	-49	0
C=CC(O)c1nncs1 + C=CC=C = OC(c1nncs1)C1CC=CCC1	Diels-Alder reaction with 1,3-butadiene	-172	-110
C=CC(O)c1nncs1 + Br = OC(CCBr)c1nncs1	addition of hydrogen bromide to the C=C bond	-75	-30
C=CC(O)c1nncs1 + ClCl = C=CC(O)c1nnc(Cl)s1 + Cl	chlorination of the aromatic ring	-105	-104
C=CC(O)c1nnns1 + Cl = OC(CCCl)c1nnns1	addition of hydrogen chloride to the C=C bond	-71	-24
C=CC(O)c1nnns1 + Br = OC(CCBr)c1nnns1	addition of hydrogen bromide to the C=C bond	-78	-33
C=CC(O)c1nnns1 + ClCl = C=CC(O)(Cl)c1nnns1 + Cl	chlorination of a saturated carbon	-129	-124
C=CC(O)c1nnns1 + Cl = CC(Cl)C(O)c1nnns1	addition of hydrogen chloride to the C=C bond	-81	-34
C=CC(O)c1nnns1 + C=CC=C = OC(c1nnns1)C1CC=CCC1	Diels-Alder reaction with 1,3-butadiene	-174	-112
C=CC(O)c1nnns1 + C = C=C + CC(O)c1nnns1	exchange of groups with methane	14	10
C=CC(O)c1nnns1 + BrBr = OC(c1nnns1)C(Br)CBr	addition of bromine to the C=C bond	-123	-74
C=CC(O)c1nnns1 + O = CC(O)C(O)c1nnns1	addition of water to the C=C bond	-68	-17
C=CC(OC)C1CCOC(N)N1 + Br = COC(C(C)Br)C1CCOC(N)N1	addition of hydrogen bromide to the C=C bond	-58	-12
C=CC(OC)C1CCOC(N)N1 + O = COC(C(C)O)C1CCOC(N)N1	addition of water to the C=C bond	-36	12
C=CC(OC)C1CCOC(N)N1 + ClCl = C=CC(OCCl)C1CCOC(N)N1 + Cl	chlorination of a saturated carbon	-122	-118
C=CC(OC)C1CCOC(N)N1 + C=CC=C = COC(C1CC=CCC1)C1CCOC(N)N1	Diels-Alder reaction with 1,3-butadiene	-135	-72
C=CC(OC)C1CCOC(N)N1 + ClCl = C=CC(OC)C1CCOC(N)(Cl)N1 + Cl	chlorination of a saturated carbon	-127	-126
C=CC(OC)C1CCOC(N)N1 + BrBr = COC(C(Br)CBr)C1CCOC(N)N1	addition of bromine to the C=C bond	-101	-50
C=CC(OC)C1CCOC(N)N1 + O = COC(CCO)C1CCOC(N)N1	addition of water to the C=C bond	-33	17
C=CC(OC)C1CCOC(N)N1 + Cl = COC(CCCl)C1CCOC(N)N1	addition of hydrogen chloride to the C=C bond	-57	-12
C=CC(OCC(C)=O)(c1cn[nH]n1)C(C)O + O = CC(=O)COC(CCO)(c1cn[nH]n1)C(C)O	addition of water to the C=C bond	-41	9
C=CC(OCC(C)=O)(c1cn[nH]n1)C(C)O + ClCl = C=CC(OCC(=O)CCl)(c1cn[nH]n1)C(C)O + Cl	chlorination of a saturated carbon	-98	-93
C=CC(OCC(C)=O)(c1cn[nH]n1)C(C)O + O = C=CC(OCC(C)(O)O)(c1cn[nH]n1)C(C)O	hydration of the carbonyl group	-25	26
C=CC(OCC(C)=O)(c1cn[nH]n1)C(C)O + BrBr = CC(=O)COC(c1cn[nH]n1)(C(C)O)C(Br)CBr	addition of bromine to the C=C bond	-102	-52
C=CC(OCC(C)=O)(c1cn[nH]n1)C(C)O + ClCl = C=CC(OCC(C)=O)(c1n[nH]nc1Cl)C(C)O + Cl	chlorination of the aromatic ring	-98	-94
C=CC(OCC(C)=O)(c1cn[nH]n1)C(C)O + Br = CC(=O)COC(CCBr)(c1cn[nH]n1)C(C)O	addition of hydrogen bromide to the C=C bond	-63	-15
C=CC(OCC(C)=O)(c1cn[nH]n1)C(C)O + Cl = CC(=O)COC(c1cn[nH]n1)(C(C)O)C(C)Cl	addition of hydrogen chloride to the C=C bond	-49	1
C=CC(OCC(C)=O)(c1cn[nH]n1)C(C)O + CO = C=CC(OCC(C)(O)OC)(c1cn[nH]n1)C(C)O	addition of methanol to the carbonyl group	-38	21